Heats of reaction, computed (gas phase, 298.15 K, from a machine-learned potential, ±0.6 kcal/mol):

| reaction | ΔH (kcal/mol) |
| --- | --- |
| C#CC1COC(C#N)C1 + ClCl -> C#CC1COC(Cl)(C#N)C1 + Cl | -28.9 |
| C#CC1COC(C#N)C1 + ClCl -> C#CC1COC(C#N)C1Cl + Cl | -26.8 |
| C#CC1COC(C(=O)O)C1 + CO -> C#CC1COC(C(=O)OC)C1 + O | -4.1 |
| C#CC1COC(C(=O)O)C1 + ClCl -> C#CC1CC(C(=O)O)OC1Cl + Cl | -32.6 |
| C#CC1COC(C(=O)OC)C1 + ClCl -> C#CC1(Cl)COC(C(=O)OC)C1 + Cl | -27.2 |
| C#CC1COC(C(=O)OC)C1 + [H][H] -> C=CC1COC(C(=O)OC)C1 | -41.1 |
| C#CC1COC(C(C)=O)C1 + O -> C#CC1COC(C(C)(O)O)C1 | -8.7 |
| C#CC1COC(C(C)=O)C1 + [H][H] -> C#CC1COC(C(C)O)C1 | -17.2 |
| C#CC1COC(C(C)C)C1 + C -> C#C + CC1COC(C(C)C)C1 | 6.5 |
| C#CC1COC(C(C)C)C1 + C -> C#CC1COC(C)C1 + CCC | 4.5 |
| C#CC1COC(C(F)(F)F)C1 + ClCl -> C#CC1(Cl)COC(C(F)(F)F)C1 + Cl | -27.3 |
| C#CC1COC(C(F)(F)F)C1 + C -> C#CC1COC(C)C1 + FC(F)F | 6.1 |